# Computed dissociation curves of Clc1ccno1 and acetaldehyde (CC=O), C···O (isolated molecules, molecules kept rigid in the shapes that they have in contact, zero with the same shapes far apart, machine-learned potential, ±0.4 kJ/mol)

{"distance_angstrom": 2.69, "energy_kj_per_mol": -7}
{"distance_angstrom": 2.89, "energy_kj_per_mol": -15}
{"distance_angstrom": 3.09, "energy_kj_per_mol": -16}
{"distance_angstrom": 3.29, "energy_kj_per_mol": -15}
{"distance_angstrom": 3.49, "energy_kj_per_mol": -13}
{"distance_angstrom": 3.79, "energy_kj_per_mol": -10}
{"distance_angstrom": 4.09, "energy_kj_per_mol": -8}
{"distance_angstrom": 4.59, "energy_kj_per_mol": -5}
{"distance_angstrom": 5.09, "energy_kj_per_mol": -3}
{"distance_angstrom": 6.09, "energy_kj_per_mol": -2}
{"distance_angstrom": 7.09, "energy_kj_per_mol": -1}
{"distance_angstrom": 9.09, "energy_kj_per_mol": -1}